# Computed conformers of CC(=O)N[C@H](CC[C@@H]1CN[C@@H](S(N)(=O)=O)C1)c1ncn[nH]1 (gas phase, atoms numbered as in the SMILES, hydrogens last, machine-learned potential, ±0.004 eV)

conformer: shape, ΔE (eV)
1: C1-C2-N4-C5 178°; C2-N4-C5-C6 -162°; N4-C5-C6-C7 168°; C5-C6-C7-C8 177°; C6-C7-C8-C9 -64°; hydrogen bond N21-H···O3 2.10 Å, 0.000
2: C1-C2-N4-C5 -177°; C2-N4-C5-C6 -159°; N4-C5-C6-C7 58°; C5-C6-C7-C8 65°; C6-C7-C8-C9 44°; hydrogen bond N21-H···O3 2.19 Å, 0.099
3: C1-C2-N4-C5 178°; C2-N4-C5-C6 -161°; N4-C5-C6-C7 -55°; C5-C6-C7-C8 -166°; C6-C7-C8-C9 -178°; hydrogen bond N21-H···O3 2.03 Å, 0.107
4: C1-C2-N4-C5 -179°; C2-N4-C5-C6 61°; N4-C5-C6-C7 55°; C5-C6-C7-C8 58°; C6-C7-C8-C9 178°; hydrogen bond N21-H···O3 2.01 Å, 0.117
5: C1-C2-N4-C5 -180°; C2-N4-C5-C6 63°; N4-C5-C6-C7 173°; C5-C6-C7-C8 -70°; C6-C7-C8-C9 -156°; hydrogen bond N21-H···O3 1.98 Å, 0.131